Vibrations (computed, gas phase, harmonic)

C[C@@H]1CCC[C@@H](S)N1, C6H13NS:

Frequencies (harmonic, cm-1): 126, 136, 175, 238, 244, 308, 332, 365, 447, 480, 497, 587, 703, 756, 804, 838, 878, 896, 923, 983, 1000, 1017, 1074, 1109, 1126, 1158, 1177, 1213, 1238, 1286, 1298, 1335, 1359, 1371, 1386, 1393, 1409, 1422, 1476, 1487, 1489, 1503, 1506, 1515, 2704, 2967, 3027, 3033, 3036, 3045, 3081, 3088, 3102, 3105, 3107, 3122, 3528
Zero-point energy: 5.084 eV
Entropy at 298.15 K (vibrations below 60 cm^-1 counted as 60): 376.2 J/(mol K)
Rotational constants (GHz): 2.444, 1.361, 1.079

O=C(/C=C(/O)Cl)Cc1ccncc1, C9H8ClNO2:

Frequencies (harmonic, cm-1): 20, 25, 30, 86, 155, 161, 201, 308, 334, 343, 381, 383, 452, 489, 529, 575, 626, 677, 689, 727, 768, 818, 824, 875, 887, 936, 954, 981, 1005, 1008, 1089, 1093, 1115, 1195, 1216, 1231, 1244, 1264, 1283, 1307, 1370, 1406, 1446, 1478, 1531, 1611, 1646, 1671, 1752, 3058, 3127, 3170, 3174, 3188, 3194, 3195, 3819
Zero-point energy: 4.223 eV
Entropy at 298.15 K (vibrations below 60 cm^-1 counted as 60): 459.7 J/(mol K)
Rotational constants (GHz): 1.368, 0.351, 0.328

Cc1ccc([C@@H]2CC[C@@H](CF)C2)cc1, C13H17F:

Frequencies (harmonic, cm-1): 6, 21, 41, 75, 118, 138, 176, 231, 241, 258, 352, 364, 414, 417, 433, 520, 539, 571, 624, 653, 732, 758, 812, 830, 843, 851, 886, 915, 939, 957, 973, 982, 984, 1008, 1026, 1040, 1050, 1065, 1086, 1113, 1128, 1156, 1178, 1203, 1213, 1233, 1242, 1253, 1286, 1292, 1301, 1320, 1330, 1337, 1339, 1343, 1385, 1393, 1418, 1429, 1447, 1494, 1495, 1498, 1503, 1510, 1519, 1555, 1622, 1666, 3025, 3027, 3038, 3038, 3041, 3047, 3049, 3097, 3102, 3104, 3104, 3116, 3127, 3159, 3164, 3177, 3182
Zero-point energy: 7.360 eV
Entropy at 298.15 K (vibrations below 60 cm^-1 counted as 60): 482.9 J/(mol K)
Rotational constants (GHz): 2.425, 0.258, 0.254

C#C[C@@](C)(CN(C)C)Oc1nnno1, C8H12N4O2:

Frequencies (harmonic, cm-1): 39, 53, 95, 105, 109, 166, 191, 199, 246, 254, 259, 293, 316, 348, 378, 402, 423, 438, 467, 550, 612, 649, 673, 689, 697, 753, 785, 818, 869, 922, 966, 1007, 1011, 1050, 1072, 1084, 1105, 1124, 1144, 1162, 1201, 1209, 1286, 1316, 1332, 1407, 1410, 1424, 1440, 1448, 1472, 1492, 1495, 1498, 1506, 1509, 1510, 1519, 1612, 2181, 2950, 2954, 2958, 3056, 3080, 3094, 3115, 3129, 3140, 3146, 3160, 3460
Zero-point energy: 5.582 eV
Entropy at 298.15 K (vibrations below 60 cm^-1 counted as 60): 489.5 J/(mol K)
Rotational constants (GHz): 1.009, 0.590, 0.480

CC(=O)C(C)(C)N1CCCC1, C9H17NO:

Frequencies (harmonic, cm-1): 42, 59, 70, 95, 124, 174, 226, 255, 258, 287, 314, 348, 381, 409, 464, 507, 588, 635, 650, 726, 775, 861, 884, 916, 923, 947, 966, 986, 988, 1020, 1044, 1056, 1098, 1126, 1155, 1172, 1220, 1230, 1231, 1250, 1281, 1293, 1305, 1330, 1333, 1368, 1385, 1390, 1402, 1418, 1473, 1484, 1488, 1492, 1494, 1509, 1511, 1515, 1517, 1535, 1767, 2956, 2964, 3040, 3048, 3054, 3066, 3073, 3080, 3097, 3111, 3119, 3126, 3130, 3130, 3131, 3142, 3168
Zero-point energy: 6.831 eV
Entropy at 298.15 K (vibrations below 60 cm^-1 counted as 60): 458.1 J/(mol K)
Rotational constants (GHz): 1.749, 0.819, 0.743

[N-]=[N+]=CC(=O)CCC(=O)O, C5H6N2O3:

Frequencies (harmonic, cm-1): 23, 45, 61, 119, 132, 236, 292, 325, 440, 461, 506, 513, 546, 588, 631, 644, 709, 826, 910, 966, 1008, 1046, 1126, 1159, 1172, 1222, 1256, 1323, 1366, 1419, 1437, 1459, 1464, 1710, 1815, 2170, 3054, 3074, 3110, 3129, 3271, 3775
Zero-point energy: 3.133 eV
Entropy at 298.15 K (vibrations below 60 cm^-1 counted as 60): 420.4 J/(mol K)
Rotational constants (GHz): 3.084, 0.675, 0.646